**Conformers, computed (isolated molecules, atoms numbered as in the SMILES, hydrogens last, from a machine-learned potential, ±0.4 kJ/mol)**

**N[C@H]1C(=O)OC[C@H]1CO**

conformer	shape	energy above the lowest (kJ/mol)
1	H10-N1-C2-C3 143°; C6-C7-C8-O9 -179°; C7-C8-O9-H18 -61°; hydrogen bond O9-H···N1 2.02 Å	0.0
2	H10-N1-C2-C3 41°; C6-C7-C8-O9 61°; C7-C8-O9-H18 73°; hydrogen bond O9-H···N1 2.19 Å	3.6
3	H10-N1-C2-C3 -49°; C6-C7-C8-O9 65°; C7-C8-O9-H18 -64°	9.0
4	H10-N1-C2-C3 151°; C6-C7-C8-O9 -63°; C7-C8-O9-H18 -180°	10.1

18
N[C@H]1C(=O)OC[C@H]1CO conformer 1, 0.0 kJ/mol
N 1.442 0.340 1.225
C 0.250 -0.413 0.867
C -0.991 0.318 1.353
O -1.070 1.031 2.312
O -2.021 0.055 0.530
C -1.567 -0.764 -0.569
C -0.051 -0.585 -0.624
C 0.328 0.644 -1.444
O 1.722 0.816 -1.535
H 2.195 -0.281 1.487
H 1.224 0.912 2.035
H 0.216 -1.398 1.348
H -1.857 -1.795 -0.370
H -2.077 -0.411 -1.462
H 0.441 -1.459 -1.047
H -0.044 0.521 -2.461
H -0.156 1.534 -1.023
H 2.015 0.936 -0.622

18
N[C@H]1C(=O)OC[C@H]1CO conformer 2, 3.6 kJ/mol
N -0.567 1.599 -0.864
C -0.437 0.854 0.379
C -1.618 -0.092 0.506
O -2.742 0.136 0.159
O -1.234 -1.234 1.092
C 0.194 -1.261 1.264
C 0.775 -0.078 0.475
C 1.297 -0.490 -0.894
O 0.278 -1.028 -1.709
H -1.541 1.859 -0.973
H -0.023 2.449 -0.839
H -0.477 1.490 1.271
H 0.542 -2.220 0.887
H 0.401 -1.191 2.330
H 1.591 0.380 1.035
H 1.773 0.366 -1.378
H 2.052 -1.267 -0.775
H -0.264 -0.272 -1.966

18
N[C@H]1C(=O)OC[C@H]1CO conformer 3, 9.0 kJ/mol
N 1.080 1.762 0.055
C 0.958 0.404 -0.420
C 1.388 -0.680 0.564
O 2.257 -0.625 1.382
O 0.612 -1.784 0.394
C -0.343 -1.547 -0.659
C -0.464 -0.030 -0.786
C -1.503 0.557 0.157
O -1.155 0.410 1.527
H 0.663 1.826 0.977
H 2.059 1.991 0.168
H 1.596 0.284 -1.300
H -1.272 -2.037 -0.373
H 0.031 -2.006 -1.575
H -0.726 0.256 -1.804
H -2.481 0.113 -0.049
H -1.575 1.629 -0.011
H -1.127 -0.522 1.753

18
N[C@H]1C(=O)OC[C@H]1CO conformer 4, 10.1 kJ/mol
N 0.312 -0.442 2.029
C -0.401 -0.744 0.807
C -1.634 0.138 0.694
O -2.298 0.555 1.599
O -1.886 0.402 -0.600
C -0.872 -0.209 -1.428
C 0.322 -0.443 -0.506
C 1.198 0.790 -0.407
O 1.711 1.030 -1.712
H 0.804 -1.252 2.376
H -0.362 -0.163 2.733
H -0.778 -1.775 0.761
H -0.653 0.474 -2.241
H -1.271 -1.142 -1.824
H 0.926 -1.278 -0.859
H 0.611 1.643 -0.053
H 1.998 0.616 0.310
H 2.276 1.802 -1.679

**N[C@H]1C(=O)OC[C@H]1O**

conformer	shape	energy above the lowest (kJ/mol)
1	H9-N1-C2-C3 27°; C6-C7-O8-H15 139°; hydrogen bond O8-H···N1 2.07 Å	0.0
2	H9-N1-C2-C3 46°; C6-C7-O8-H15 -73°	16.6
3	H9-N1-C2-C3 84°; C6-C7-O8-H15 96°; hydrogen bond O8-H···N1 2.07 Å	17.2
4	H9-N1-C2-C3 -41°; C6-C7-O8-H15 159°	25.7

15
N[C@H]1C(=O)OC[C@H]1O conformer 1, 0.0 kJ/mol
N -1.273 -0.438 -1.313
C -0.136 -0.590 -0.433
C 1.042 0.226 -0.946
O 1.325 0.418 -2.093
O 1.741 0.715 0.092
C 1.076 0.392 1.330
C -0.349 0.017 0.954
O -1.126 1.181 0.848
H -0.943 -0.217 -2.246
H -1.824 -1.282 -1.365
H 0.218 -1.622 -0.331
H 1.605 -0.435 1.803
H 1.108 1.273 1.963
H -0.781 -0.686 1.669
H -1.683 1.046 0.066

15
N[C@H]1C(=O)OC[C@H]1O conformer 2, 16.6 kJ/mol
N 1.055 0.093 -1.749
C 0.262 -0.472 -0.690
C 1.006 -0.918 0.568
O 2.128 -1.318 0.649
O 0.173 -0.820 1.634
C -1.069 -0.230 1.221
C -0.780 0.463 -0.106
O -0.140 1.712 0.082
H 1.866 -0.494 -1.903
H 1.397 0.998 -1.453
H -0.258 -1.364 -1.055
H -1.381 0.463 1.998
H -1.818 -1.015 1.106
H -1.667 0.561 -0.732
H -0.775 2.341 0.429

15
N[C@H]1C(=O)OC[C@H]1O conformer 3, 17.2 kJ/mol
N -1.024 1.296 0.318
C -0.844 -0.057 -0.207
C -0.159 -0.072 -1.568
O -0.648 0.141 -2.638
O 1.163 -0.330 -1.404
C 1.477 -0.476 -0.006
C 0.148 -0.821 0.671
O 0.096 -0.472 2.023
H -1.865 1.708 -0.060
H -0.257 1.903 0.052
H -1.816 -0.537 -0.270
H 1.870 0.466 0.378
H 2.234 -1.248 0.085
H -0.035 -1.892 0.580
H -0.340 0.392 2.047

15
N[C@H]1C(=O)OC[C@H]1O conformer 4, 25.7 kJ/mol
N 1.632 0.136 -1.106
C 0.376 0.502 -0.516
C -0.796 -0.118 -1.267
O -0.829 -0.480 -2.404
O -1.848 -0.222 -0.425
C -1.458 0.161 0.905
C 0.057 0.091 0.924
O 0.424 -1.247 1.177
H 1.670 -0.829 -1.395
H 2.434 0.387 -0.550
H 0.245 1.588 -0.584
H -1.908 -0.540 1.601
H -1.815 1.171 1.103
H 0.489 0.767 1.665
H 1.328 -1.368 0.872

**N[C@H]1C(=O)OC[C@@H]1OC(F)(F)F**

conformer	shape	energy above the lowest (kJ/mol)
1	H13-N1-C2-C3 35°; C6-C7-O8-C9 81°; C7-O8-C9-F10 -60°	0.0
2	H13-N1-C2-C3 156°; C6-C7-O8-C9 167°; C7-O8-C9-F10 -175°	0.0
3	H13-N1-C2-C3 52°; C6-C7-O8-C9 151°; C7-O8-C9-F10 176°	4.3
4	H13-N1-C2-C3 72°; C6-C7-O8-C9 86°; C7-O8-C9-F10 -178°	4.5
5	H13-N1-C2-C3 52°; C6-C7-O8-C9 98°; C7-O8-C9-F10 -56°	5.0

18
N[C@H]1C(=O)OC[C@@H]1OC(F)(F)F conformer 1, 0.0 kJ/mol
N -0.841 -2.150 0.205
C 0.072 -1.186 -0.355
C -0.096 -1.094 -1.861
O -0.374 -1.986 -2.604
O 0.113 0.178 -2.267
C 0.383 1.024 -1.137
C -0.161 0.249 0.063
O 0.553 0.506 1.275
C 0.217 1.634 1.920
F 0.415 2.724 1.165
F 0.967 1.732 2.998
F -1.064 1.653 2.288
H -0.955 -2.916 -0.448
H -0.492 -2.525 1.074
H 1.135 -1.406 -0.181
H -0.105 1.976 -1.312
H 1.459 1.172 -1.039
H -1.226 0.417 0.216

18
N[C@H]1C(=O)OC[C@@H]1OC(F)(F)F conformer 2, 0.0 kJ/mol
N 0.903 0.861 1.549
C 0.875 -0.026 0.410
C 1.365 -1.404 0.835
O 2.238 -1.637 1.614
O 0.655 -2.367 0.206
C -0.336 -1.779 -0.644
C -0.503 -0.349 -0.144
O -0.914 0.422 -1.278
C -1.381 1.656 -1.033
F -1.798 2.169 -2.172
F -2.392 1.662 -0.165
F -0.437 2.466 -0.532
H 0.964 1.826 1.262
H 1.712 0.641 2.116
H 1.512 0.280 -0.431
H 0.022 -1.774 -1.673
H -1.240 -2.374 -0.569
H -1.247 -0.273 0.648

18
N[C@H]1C(=O)OC[C@@H]1OC(F)(F)F conformer 3, 4.3 kJ/mol
N -0.069 1.943 -0.910
C 0.553 0.683 -0.524
C 1.639 1.022 0.492
O 2.717 1.481 0.259
O 1.196 0.766 1.743
C -0.178 0.359 1.709
C -0.430 -0.139 0.297
O -0.069 -1.532 0.260
C -0.748 -2.270 -0.627
F -0.259 -3.493 -0.616
F -2.054 -2.333 -0.340
F -0.660 -1.786 -1.874
H 0.646 2.602 -1.192
H -0.678 1.803 -1.705
H 0.984 0.103 -1.341
H -0.321 -0.422 2.449
H -0.805 1.220 1.931
H -1.464 -0.008 -0.011

18
N[C@H]1C(=O)OC[C@@H]1OC(F)(F)F conformer 4, 4.5 kJ/mol
N -2.131 0.520 0.662
C -1.108 0.448 -0.349
C -0.718 1.766 -1.017
O -1.428 2.696 -1.247
O 0.606 1.756 -1.309
C 1.199 0.517 -0.889
C 0.231 -0.057 0.144
O 0.225 -1.483 0.162
C 1.161 -2.053 0.937
F 1.063 -3.360 0.813
F 1.024 -1.735 2.226
F 2.401 -1.683 0.584
H -3.029 0.697 0.234
H -1.956 1.297 1.287
H -1.438 -0.227 -1.143
H 1.278 -0.159 -1.741
H 2.187 0.736 -0.501
H 0.433 0.324 1.146

**N[C@H]1C(=O)OC[C@H]1c1ccc(C(F)(F)F)cc1**

conformer	shape	energy above the lowest (kJ/mol)
1	H18-N1-C2-C3 -58°; C6-C7-C8-C9 -150°; C10-C11-C12-F13 30°	0.0
2	H18-N1-C2-C3 58°; C6-C7-C8-C9 -135°; C10-C11-C12-F13 147°	5.2
3	H18-N1-C2-C3 57°; C6-C7-C8-C9 46°; C10-C11-C12-F13 119°	5.4
4	H18-N1-C2-C3 143°; C6-C7-C8-C9 -147°; C10-C11-C12-F13 -18°	6.9
5	H18-N1-C2-C3 -178°; C6-C7-C8-C9 -145°; C10-C11-C12-F13 155°	11.9

**N[C@H]1COC(=O)[C@H]1CCl**

conformer	shape	energy above the lowest (kJ/mol)
1	H10-N1-C2-C3 59°; C5-C7-C8-Cl9 178°	0.0
2	H10-N1-C2-C3 -42°; C5-C7-C8-Cl9 -172°	5.6
3	H10-N1-C2-C3 -45°; C5-C7-C8-Cl9 59°	6.2
4	H10-N1-C2-C3 -69°; C5-C7-C8-Cl9 59°	7.9
5	H10-N1-C2-C3 174°; C5-C7-C8-Cl9 -167°	13.4

17
N[C@H]1COC(=O)[C@H]1CCl conformer 1, 0.0 kJ/mol
N 0.282 -1.645 -0.147
C -0.436 -0.472 -0.628
C -1.806 -0.401 0.040
O -1.608 0.247 1.305
C -0.444 0.931 1.296
O -0.038 1.544 2.239
C 0.209 0.796 -0.071
C 1.713 0.813 0.053
Cl 2.475 0.609 -1.553
H -0.244 -2.484 -0.354
H 1.167 -1.732 -0.631
H -0.533 -0.426 -1.715
H -2.508 0.188 -0.549
H -2.229 -1.382 0.239
H -0.118 1.654 -0.666
H 2.064 0.002 0.681
H 2.055 1.758 0.461

17
N[C@H]1COC(=O)[C@H]1CCl conformer 2, 5.6 kJ/mol
N 0.119 1.203 1.228
C -0.664 0.148 0.604
C -1.634 0.634 -0.475
O -0.816 0.818 -1.648
C 0.283 0.026 -1.563
O 1.125 -0.007 -2.411
C 0.229 -0.748 -0.255
C 1.597 -1.086 0.279
Cl 1.444 -2.174 1.687
H 0.442 1.871 0.538
H -0.444 1.715 1.894
H -1.172 -0.414 1.384
H -2.406 -0.105 -0.697
H -2.092 1.590 -0.243
H -0.314 -1.672 -0.472
H 2.116 -0.199 0.624
H 2.186 -1.600 -0.473

17
N[C@H]1COC(=O)[C@H]1CCl conformer 3, 6.2 kJ/mol
N 0.279 0.467 1.830
C -0.153 -0.488 0.830
C -1.583 -0.327 0.293
O -1.569 -0.831 -1.050
C -0.310 -0.844 -1.543
O -0.062 -1.120 -2.679
C 0.685 -0.474 -0.454
C 1.393 0.823 -0.783
Cl 0.250 2.190 -0.989
H 0.012 1.409 1.571
H -0.138 0.264 2.727
H -0.063 -1.481 1.270
H -2.320 -0.899 0.850
H -1.873 0.723 0.268
H 1.458 -1.243 -0.435
H 2.068 1.101 0.019
H 1.927 0.730 -1.723

17
N[C@H]1COC(=O)[C@H]1CCl conformer 4, 7.9 kJ/mol
N 0.543 1.889 0.091
C 0.747 0.505 0.458
C -0.075 0.154 1.699
O -0.310 -1.261 1.642
C -0.149 -1.728 0.386
O -0.389 -2.857 0.076
C 0.372 -0.624 -0.524
C -0.644 -0.298 -1.597
Cl -2.210 0.245 -0.915
H -0.395 2.051 -0.249
H 1.199 2.192 -0.614
H 1.802 0.387 0.704
H -1.034 0.669 1.688
H 0.445 0.368 2.627
H 1.250 -1.013 -1.043
H -0.859 -1.182 -2.188
H -0.292 0.503 -2.241

**N[C@H]1COC(=O)[C@@H]1Cc1ccccc1**

conformer	shape	energy above the lowest (kJ/mol)
1	H15-N1-C2-C3 176°; C5-C7-C8-C9 180°; C7-C8-C9-C10 -75°	0.0
2	H15-N1-C2-C3 -50°; C5-C7-C8-C9 -69°; C7-C8-C9-C10 84°	0.7
3	H15-N1-C2-C3 -177°; C5-C7-C8-C9 -73°; C7-C8-C9-C10 -99°	2.4
4	H15-N1-C2-C3 61°; C5-C7-C8-C9 -64°; C7-C8-C9-C10 -98°	3.3
5	H15-N1-C2-C3 -174°; C5-C7-C8-C9 177°; C7-C8-C9-C10 -69°	6.7